## Computed electron affinities of radicals (isolated molecules, 298.15 K, machine-learned potential, ±0.7 kcal/mol)

| radical | anion | electron affinity (kcal/mol) |
| --- | --- | --- |
| CNC1C[N]CCC1Cc1cc(C(N)=O)nnn1 | CNC1C[N-]CCC1Cc1cc(C(N)=O)nnn1 | 28.6 |
| CNC1CNCCCC1NS(=O)(=O)[C]1CCCS1 | CNC1CNCCCC1NS(=O)(=O)[C-]1CCCS1 | 40.6 |
| CNC1CNCCCC1[N]S(=O)(=O)C1CCCS1 | CNC1CNCCCC1[N-]S(=O)(=O)C1CCCS1 | 72.5 |
| CNC1CNCCC1Cc1cc(C([NH])=O)nnn1 | CNC1CNCCC1Cc1cc(C([NH-])=O)nnn1 | 79.9 |